**Conformers (computed, isolated molecules, atoms numbered as in the SMILES, hydrogens last, ±0.1 kcal/mol)**

CC(C)c1nc(C=O)c[nH]1

conformer	shape	relative energy (kcal/mol)
1	C1-C2-C4-N5 -61°; N5-C6-C7-O8 -180°	0.00
2	C1-C2-C4-N5 -118°; N5-C6-C7-O8 180°	0.23
3	C1-C2-C4-N5 -62°; N5-C6-C7-O8 0°	2.60
4	C1-C2-C4-N5 -118°; N5-C6-C7-O8 0°	2.93

CC(C)c1nc(N(C)C)c[nH]1

conformer	shape	relative energy (kcal/mol)
1	C1-C2-C4-N5 -69°; N5-C6-N7-C8 39°	0.00
2	C1-C2-C4-N5 167°; N5-C6-N7-C8 172°	0.23

CC(C)c1nc([N+](=O)[O-])c[nH]1

conformer	shape	relative energy (kcal/mol)
1	C1-C2-C4-N5 -62°; N5-C6-N7-O8 0°	0.00
2	C1-C2-C4-N5 -118°; N5-C6-N7-O8 -179°	0.39

CCc1c[nH]c(-c2ccccc2)n1

conformer	shape	relative energy (kcal/mol)
1	C1-C2-C3-C4 -114°; N5-C6-C7-C8 -12°	0.00
2	C1-C2-C3-C4 0°; N5-C6-C7-C8 0°	0.14